## Proton affinities (computed, isolated molecules, 298.15 K, ±0.6 kcal/mol)

### COC(=O)c1cccc(C=CCC=O)c1

ion formed,atom,proton affinity (kcal/mol)
COC(=[OH+])c1cccc(C=CCC=O)c1,O,214.6
C[OH+]C(=O)c1cccc(C=CCC=O)c1,O,198.6
COC(=O)c1cccc(C=CCC=[OH+])c1,O,195.8

### CSc1cc(CO)nc(C(C)(C)C)c1

ion formed,atom,proton affinity (kcal/mol)
CSc1cc(CO)[nH+]c(C(C)(C)C)c1,N,237.3
C[SH+]c1cc(CO)nc(C(C)(C)C)c1,S,196.7

### COC(=O)C(OC(F)(F)F)c1ccccc1

ion formed,atom,proton affinity (kcal/mol)
COC(=[OH+])C(OC(F)(F)F)c1ccccc1,O,197.7
C[OH+]C(=O)C(OC(F)(F)F)c1ccccc1,O,177.9

### NC(=O)c1csc(C(F)(F)F)n1

ion formed,atom,proton affinity (kcal/mol)
NC(=[OH+])c1csc(C(F)(F)F)n1,O,205.6
NC(=O)c1csc(C(F)(F)F)[nH+]1,N,203.8

### C=CC(SC=CC(C)=O)c1cccs1

ion formed,atom,proton affinity (kcal/mol)
C=CC(SC=CC(C)=[OH+])c1cccs1,O,219.7
C=CC([SH+]C=CC(C)=O)c1cccs1,S,198.8

### Cc1cc(C=NO)c(Br)c2cncc(NC(=O)c3cccnc3)c12

ion formed,atom,proton affinity (kcal/mol)
Cc1cc(C=NO)c(Br)c2c[nH+]cc(NC(=O)c3cccnc3)c12,N,231.6
Cc1cc(C=NO)c(Br)c2cncc(NC(=O)c3ccc[nH+]c3)c12,N,221.8
Cc1cc(C=NO)c(Br)c2cncc(NC(=[OH+])c3cccnc3)c12,O,214.3
Cc1cc(C=[NH+]O)c(Br)c2cncc(NC(=O)c3cccnc3)c12,N,207.7
Cc1cc(C=N[OH2+])c(Br)c2cncc(NC(=O)c3cccnc3)c12,O,182.8

### CC(=O)NC(=O)NC(N)=O

ion formed,atom,proton affinity (kcal/mol)
CC(=O)NC(=O)NC(N)=[OH+],O,215.1
CC(=[OH+])NC(=O)NC(N)=O,O,212.5
CC(=O)NC(=[OH+])NC(N)=O,O,211.3

### CS(=O)(=O)C(=NO)c1cn[nH]c1

ion formed,atom,proton affinity (kcal/mol)
CS(=O)(=O)C(=NO)c1c[nH][nH+]c1,N,211.2
CS(=O)(=O)C(=[NH+]O)c1cn[nH]c1,N,205.1
CS(=O)(=[OH+])C(=NO)c1cn[nH]c1,O,196.4